## Calculated conformers (gas phase, atoms numbered as in the SMILES, hydrogens last, ±0.1 kcal/mol)

### C=C(/C=C\P(C)C)c1ccc(C)cc1

conformer	shape	ΔE (kcal/mol)
1	C1-C2-C3-C4 -159°; C3-C4-P5-C6 156°; C1-C2-C8-C9 -136°	0.00
2	C1-C2-C3-C4 -159°; C3-C4-P5-C6 155°; C1-C2-C8-C9 -135°	0.01
3	C1-C2-C3-C4 48°; C3-C4-P5-C6 160°; C1-C2-C8-C9 -148°	0.17
4	C1-C2-C3-C4 152°; C3-C4-P5-C6 -140°; C1-C2-C8-C9 -48°	0.34
5	C1-C2-C3-C4 59°; C3-C4-P5-C6 57°; C1-C2-C8-C9 -25°	1.53

### C=C/C=C(/CCO)C(N)=O

conformer	shape	ΔE (kcal/mol)
1	C1-C2-C3-C4 177°; C3-C4-C5-C6 -95°; C4-C5-C6-O7 -78°; C5-C6-O7-H19 47°; C3-C4-C8-N9 -55°; hydrogen bond O7-H···O10 1.85 Å	0.00
2	C1-C2-C3-C4 180°; C3-C4-C5-C6 82°; C4-C5-C6-O7 68°; C5-C6-O7-H19 -172°; C3-C4-C8-N9 -151°; hydrogen bond N9-H···O7 1.96 Å	0.84
3	C1-C2-C3-C4 177°; C3-C4-C5-C6 114°; C4-C5-C6-O7 53°; C5-C6-O7-H19 43°; C3-C4-C8-N9 -42°	1.26
4	C1-C2-C3-C4 178°; C3-C4-C5-C6 -94°; C4-C5-C6-O7 62°; C5-C6-O7-H19 -69°; C3-C4-C8-N9 -55°	1.80
5	C1-C2-C3-C4 -177°; C3-C4-C5-C6 -117°; C4-C5-C6-O7 -178°; C5-C6-O7-H19 65°; C3-C4-C8-N9 45°	2.75